Calculated conformers (gas phase, atoms numbered as in the SMILES, hydrogens last, machine-learned potential, ±0.1 kcal/mol)

CCN[C@@]1(CCO)C[C@H](N)CS[C@@H]1N(C)c1ncns1

conformer	shape	ΔE (kcal/mol)
1	C1-C2-N3-C4 170°; C2-N3-C4-C5 43°; N3-C4-C5-C6 55°; C4-C5-C6-O7 86°; C5-C6-O7-H31 -175°; N3 on C4 equatorial; C5 on C4 axial; N10 on C9 axial; N14 on C13 equatorial; hydrogen bond N10-H···O7 2.05 Å	0.00
2	C1-C2-N3-C4 175°; C2-N3-C4-C5 47°; N3-C4-C5-C6 53°; C4-C5-C6-O7 81°; C5-C6-O7-H31 -176°; N3 on C4 equatorial; C5 on C4 axial; N10 on C9 axial; N14 on C13 equatorial; hydrogen bond N10-H···O7 2.07 Å	1.11
3	C1-C2-N3-C4 91°; C2-N3-C4-C5 -176°; N3-C4-C5-C6 66°; C4-C5-C6-O7 -65°; C5-C6-O7-H31 38°; hydrogen bond O7-H···N3 1.94 Å	1.73
4	C1-C2-N3-C4 -175°; C2-N3-C4-C5 48°; N3-C4-C5-C6 51°; C4-C5-C6-O7 64°; C5-C6-O7-H31 34°; hydrogen bond O7-H···N10 1.94 Å	2.95
5	C1-C2-N3-C4 175°; C2-N3-C4-C5 -73°; N3-C4-C5-C6 -31°; C4-C5-C6-O7 -156°; C5-C6-O7-H31 -63°	6.07

NCC/C=N/CS

conformer	shape	ΔE (kcal/mol)
1	H8-N1-C2-C3 173°; N1-C2-C3-C4 68°; C2-C3-C4-N5 3°; C4-N5-C6-S7 114°; N5-C6-S7-H17 66°	0.00
2	H8-N1-C2-C3 -55°; N1-C2-C3-C4 65°; C2-C3-C4-N5 -109°; C4-N5-C6-S7 109°; N5-C6-S7-H17 59°	1.46
3	H8-N1-C2-C3 -171°; N1-C2-C3-C4 65°; C2-C3-C4-N5 122°; C4-N5-C6-S7 111°; N5-C6-S7-H17 62°	1.48
4	H8-N1-C2-C3 -175°; N1-C2-C3-C4 177°; C2-C3-C4-N5 -1°; C4-N5-C6-S7 111°; N5-C6-S7-H17 60°	1.50
5	H8-N1-C2-C3 -173°; N1-C2-C3-C4 64°; C2-C3-C4-N5 124°; C4-N5-C6-S7 -110°; N5-C6-S7-H17 -60°	1.52

COCNS(=O)(=O)c1cccc(SC)c1

conformer	shape	ΔE (kcal/mol)
1	C1-O2-C3-N4 -179°; O2-C3-N4-S5 80°; C3-N4-S5-O6 176°; N4-S5-C8-C9 -85°; C11-C12-S13-C14 -179°	0.00
2	C1-O2-C3-N4 70°; O2-C3-N4-S5 -121°; C3-N4-S5-O6 -26°; N4-S5-C8-C9 78°; C11-C12-S13-C14 -180°	0.04
3	C1-O2-C3-N4 -179°; O2-C3-N4-S5 79°; C3-N4-S5-O6 171°; N4-S5-C8-C9 91°; C11-C12-S13-C14 177°	0.34
4	C1-O2-C3-N4 -69°; O2-C3-N4-S5 124°; C3-N4-S5-O6 -174°; N4-S5-C8-C9 86°; C11-C12-S13-C14 3°	0.40
5	C1-O2-C3-N4 69°; O2-C3-N4-S5 -124°; C3-N4-S5-O6 172°; N4-S5-C8-C9 92°; C11-C12-S13-C14 -1°	0.49

CSCC(=O)OC(=O)CCCl

conformer	shape	ΔE (kcal/mol)
1	C1-S2-C3-C4 -61°; S2-C3-C4-O5 105°; C3-C4-O6-C7 128°; C4-O6-C7-O8 -16°; O6-C7-C9-C10 176°	0.00
2	C1-S2-C3-C4 -60°; S2-C3-C4-O5 127°; C3-C4-O6-C7 -37°; C4-O6-C7-O8 -23°; O6-C7-C9-C10 158°	0.14
3	C1-S2-C3-C4 -72°; S2-C3-C4-O5 91°; C3-C4-O6-C7 157°; C4-O6-C7-O8 147°; O6-C7-C9-C10 -159°	0.75
4	C1-S2-C3-C4 61°; S2-C3-C4-O5 -129°; C3-C4-O6-C7 37°; C4-O6-C7-O8 18°; O6-C7-C9-C10 87°	1.08
5	C1-S2-C3-C4 88°; S2-C3-C4-O5 106°; C3-C4-O6-C7 163°; C4-O6-C7-O8 147°; O6-C7-C9-C10 -161°	1.74